Calculated positions (Å) and forces (eV/Å, ±0.009), distorted molecules. Atoms in the order of the SMILES, hydrogens last

C=C[C@H](N/C=C/F)c1ccccc1:

Energy above the relaxed shape: 0.425 eV

atom x y z Fx Fy Fz
C1 -1.863 -0.645 -2.722 -0.011 -0.002 -0.032
C2 -1.486 0.152 -1.725 -0.014 0.017 0.034
C3 -0.961 -0.357 -0.412 0.059 0.066 0.085
N4 -1.885 0.039 0.641 7.473 -0.351 2.516
C5 -1.777 -0.591 1.882 0.085 0.037 0.044
C6 -0.745 -1.315 2.309 -0.005 -0.001 0.061
F7 -0.764 -1.805 3.571 -0.004 0.001 -0.047
C8 0.432 0.195 -0.170 0.031 0.011 -0.013
C9 1.536 -0.493 -0.667 -0.039 -0.024 -0.012
C10 2.819 0.010 -0.494 0.045 -0.007 -0.009
C11 3.009 1.211 0.180 0.034 0.008 -0.004
C12 1.911 1.903 0.677 -0.031 0.010 0.013
C13 0.626 1.398 0.503 0.008 -0.021 -0.011
H14 -2.226 -0.244 -3.657 0.004 0.002 0.006
H15 -1.809 -1.721 -2.629 0.002 -0.010 -0.002
H16 -1.538 1.230 -1.826 -0.001 -0.006 -0.006
H17 -0.887 -1.452 -0.468 -0.001 -0.009 0.006
H18 -2.723 0.056 0.351 -7.612 0.269 -2.627
H19 -2.604 -0.423 2.559 -0.003 -0.005 -0.015
H20 0.164 -1.543 1.779 0.003 0.001 0.003
H21 1.388 -1.430 -1.192 0.004 0.011 0.007
H22 3.670 -0.536 -0.879 -0.018 0.009 0.004
H23 4.007 1.603 0.321 -0.013 -0.004 0.000
H24 2.052 2.834 1.208 0.005 -0.005 -0.005
H25 -0.231 1.920 0.903 -0.001 0.004 0.004

CO/C(C)=N/Cc1ccc([N+](=O)[O-])cc1:

Energy above the relaxed shape: 6.975 eV

atom x y z Fx Fy Fz
C1 2.151 3.126 0.399 -2.981 10.618 5.299
O2 2.847 2.443 1.259 -0.576 -7.014 2.162
C3 2.248 1.088 1.225 -3.247 -0.001 0.281
C4 2.987 0.218 2.190 1.082 -1.108 3.808
N5 0.990 0.724 0.618 7.860 5.796 2.474
C6 0.720 -0.623 0.679 -4.907 2.898 -0.815
C7 -0.483 -0.805 -0.166 -1.700 1.024 -1.504
C8 -1.132 -2.043 -0.164 1.836 0.302 -0.024
C9 -2.228 -2.228 -1.077 2.411 -2.327 3.557
C10 -2.800 -1.220 -1.715 0.526 1.409 -0.073
N11 -4.030 -1.481 -2.457 2.583 10.044 -0.725
O12 -4.429 -2.512 -2.361 -4.031 -9.742 0.255
O13 -4.600 -0.523 -3.037 0.956 -0.571 0.372
C14 -2.176 0.022 -1.567 -2.656 0.432 -2.406
C15 -1.093 0.389 -0.955 3.476 -6.934 4.375
H16 2.604 4.282 0.564 -0.920 -2.747 -1.218
H17 2.213 2.814 -0.489 0.277 -2.148 -7.070
H18 1.066 3.371 0.731 1.412 -1.019 -0.680
H19 3.353 -0.713 1.701 -0.289 0.570 0.392
H20 3.929 0.710 2.770 -2.239 -0.772 -1.939
H21 2.326 -0.172 3.220 1.325 1.126 -3.259
H22 0.353 -0.901 1.574 -0.596 -1.061 3.715
H23 1.444 -1.177 0.398 5.063 -4.059 -1.885
H24 -0.614 -2.956 0.490 -1.743 2.404 -1.976
H25 -2.448 -3.244 -0.936 -1.612 -1.091 -1.075
H26 -2.451 0.850 -2.089 -2.214 1.740 -2.028
H27 -0.577 1.261 -1.044 0.904 2.233 -0.016

O/N=C(/C[C@H]1CO1)[C@@H]1CO1:

Energy above the relaxed shape: 5.580 eV

atom x y z Fx Fy Fz
O1 -1.994 -0.968 2.004 13.961 -8.900 -7.807
N2 -1.201 0.135 1.497 1.411 -0.234 -1.496
C3 -0.220 -0.152 0.655 -2.716 -1.262 1.462
C4 0.580 0.903 0.026 -0.900 1.311 10.176
C5 0.288 1.183 -1.217 -0.236 0.045 -12.359
C6 -0.812 2.012 -1.762 4.527 3.380 11.272
O7 0.693 2.486 -1.767 -2.335 -1.624 0.226
C8 0.139 -1.546 0.245 -11.170 1.288 1.417
C9 1.316 -2.039 0.632 4.223 -7.246 1.451
O10 1.007 -1.765 -0.711 2.804 0.687 -3.327
H11 -2.562 -0.525 2.312 -12.873 9.533 7.159
H12 0.535 1.776 0.739 -1.019 -0.010 -0.910
H13 1.521 0.715 0.348 3.681 -1.233 -0.539
H14 0.618 0.279 -2.013 -0.879 2.312 2.040
H15 -1.230 1.970 -2.604 -3.141 -0.655 -6.595
H16 -1.332 2.668 -0.805 1.033 -1.912 -3.202
H17 -0.946 -2.153 0.180 3.103 1.010 0.415
H18 1.439 -3.190 0.741 -0.458 1.977 0.217
H19 2.098 -1.581 1.146 0.983 1.536 0.399